**Calculated reaction enthalpies from bond strengths (isolated molecules, 298.15 K, bond dissociation enthalpies in kcal/mol, ±0.6 kcal/mol)**

C=Cc1cccc(C(=O)NCOC)c1 + chlorine, ClCl -> COCNC(=O)c1cccc(Cl)c1 + vinyl chloride, C=CCl: ΔH -17.3 kcal/mol
  broken: C-C in C=Cc1cccc(C(=O)NCOC)c1 116.1, Cl-Cl in chlorine, ClCl 57.8
  formed: C-Cl in COCNC(=O)c1cccc(Cl)c1 96.6, C-Cl in vinyl chloride, C=CCl 94.6

CC(=O)CNC(=O)c1cccc(C(F)(F)F)c1 + hydrogen, [H][H] -> CNC(=O)c1cccc(C(F)(F)F)c1 + acetaldehyde, CC=O: ΔH -0.1 kcal/mol
  broken: C-C in CC(=O)CNC(=O)c1cccc(C(F)(F)F)c1 78.5, H-H in hydrogen, [H][H] 104.1
  formed: C-H in CNC(=O)c1cccc(C(F)(F)F)c1 93.6, C-H in acetaldehyde, CC=O 89.1

CC(=O)CNC(=O)c1cccc(C(N)=O)c1 + hydrogen fluoride, F -> NC(=O)c1cccc(C(=O)NCF)c1 + acetaldehyde, CC=O: ΔH 17.3 kcal/mol
  broken: C-C in CC(=O)CNC(=O)c1cccc(C(N)=O)c1 78.3, F-H in hydrogen fluoride, F 136.3
  formed: C-F in NC(=O)c1cccc(C(=O)NCF)c1 108.2, C-H in acetaldehyde, CC=O 89.1

CC(=O)CNC(=O)c1cccc(C2CC2)c1 + chlorine, ClCl -> chlorocyclopropane, ClC1CC1 + CC(=O)CNC(=O)c1cccc(Cl)c1: ΔH -18.6 kcal/mol
  broken: C-C in CC(=O)CNC(=O)c1cccc(C2CC2)c1 111.9, Cl-Cl in chlorine, ClCl 57.8
  formed: C-Cl in chlorocyclopropane, ClC1CC1 91.7, C-Cl in CC(=O)CNC(=O)c1cccc(Cl)c1 96.6